**Enthalpies of homolysis, computed (gas phase, 298.15 K, machine-learned potential, ±2 kJ/mol)**

OC(Nc1ccc(Cl)nc1S)C1CCCC1:

bond: radicals formed; enthalpy of homolysis (kJ/mol)
C-N: O[CH]C1CCCC1 + [NH]c1ccc(Cl)nc1S; 316.5
S-H: OC(Nc1ccc(Cl)nc1[S])C1CCCC1 + [H] (hydrogen atom); 327.1
C-C: O[CH]Nc1ccc(Cl)nc1S + [CH]1CCCC1; 353.7
C-S: OC(Nc1[c]nc(Cl)cc1)C1CCCC1 + [SH] (sulfanyl radical); 357.4
N-H: OC([N]c1ccc(Cl)nc1S)C1CCCC1 + [H] (hydrogen atom); 372.6
C-O: [OH] (hydroxyl radical) + Sc1nc(Cl)ccc1N[CH]C1CCCC1; 387.4
C-Cl: OC(Nc1cc[c]nc1S)C1CCCC1 + [Cl] (chlorine atom); 393.5
C-H: O[C](Nc1ccc(Cl)nc1S)C1CCCC1 + [H] (hydrogen atom); 395.7
C-H: OC(Nc1ccc(Cl)nc1S)C1C[CH]CC1 + [H] (hydrogen atom); 402.4
C-H: OC(Nc1ccc(Cl)nc1S)[C]1CCCC1 + [H] (hydrogen atom); 404.2
C-H: OC(Nc1ccc(Cl)nc1S)C1[CH]CCC1 + [H] (hydrogen atom); 408.6
C-N: [NH]C(O)C1CCCC1 + Sc1[c]ccc(Cl)n1; 437.8
O-H: [O]C(Nc1ccc(Cl)nc1S)C1CCCC1 + [H] (hydrogen atom); 449.8
C-H: OC(Nc1[c]cc(Cl)nc1S)C1CCCC1 + [H] (hydrogen atom); 474.9
C-H: OC(Nc1c[c]c(Cl)nc1S)C1CCCC1 + [H] (hydrogen atom); 480.3

N#CCC(=O)Cc1ccccc1:

C-C: N#CC[C]=O + [CH2]c1ccccc1 (benzyl radical); 314.5
C-C: [CH2]C#N + O=[C]Cc1ccccc1; 319.3
C-H: N#CCC(=O)[CH]c1ccccc1 + [H] (hydrogen atom); 351.1
C-H: N#C[CH]C(=O)Cc1ccccc1 + [H] (hydrogen atom); 376.1
C-C: [CH2]C(=O)CC#N + [c]1ccccc1 (phenyl radical); 407.0
C-H: N#CCC(=O)Cc1c[c]ccc1 + [H] (hydrogen atom); 472.1
C-H: N#CCC(=O)Cc1cc[c]cc1 + [H] (hydrogen atom); 473.1
C-H: N#CCC(=O)Cc1[c]cccc1 + [H] (hydrogen atom); 475.5
C-C: [C]#N + [CH2]C(=O)Cc1ccccc1; 475.5

CN(C=O)CCC#N:

C-C: [CH2]N(C)C=O + [CH2]C#N; 321.3
C-N: C[N]CCC#N + [CH]=O (formyl radical); 393.2
C-H: [CH2]N(C=O)CCC#N + [H] (hydrogen atom); 395.8
C-H: CN(C=O)C[CH]C#N + [H] (hydrogen atom); 397.0
C-N: C[N]C=O + [CH2]CC#N; 397.6
C-N: [CH3] (methyl radical) + N#CCC[N]C=O; 397.7
C-H: CN([C]=O)CCC#N + [H] (hydrogen atom); 399.0
C-H: CN([CH]CC#N)C=O + [H] (hydrogen atom); 405.7
C-C: [CH2]CN(C)C=O + [C]#N; 510.2

Cc1cnc(F)nn1:

C-H: [CH2]c1cnc(F)nn1 + [H] (hydrogen atom); 386.2
C-C: [CH3] (methyl radical) + Fc1nc[c]nn1; 436.9
C-H: Cc1[c]nc(F)nn1 + [H] (hydrogen atom); 442.7
C-F: Cc1cn[c]nn1 + [F] (fluorine atom); 537.9